## Conformers, computed (gas phase, atoms numbered as in the SMILES, hydrogens last, ±0.4 kJ/mol)

### C[C@@H]1[C@@H](C(N)=O)CN[C@@H](C=O)[C@@]1(C(F)F)[Si](C)(C)C

conformer  shape                                                                                                                                                                                                      energy above the lowest (kJ/mol)
1          C2-C3-C4-N5 -130°; C3-C4-N5-H25 0°; N8-C9-C10-O11 137°; C9-C12-C13-F14 -60°; C9-C12-Si16-C17 -26°; C1 on C2 equatorial; C4 on C3 equatorial; C10 on C9 axial; C13 on C12 axial; Si16 on C12 equatorial     0.00
2          C2-C3-C4-N5 56°; C3-C4-N5-H25 8°; N8-C9-C10-O11 106°; C9-C12-C13-F14 -59°; C9-C12-Si16-C17 -24°; C1 on C2 equatorial; C4 on C3 equatorial; C10 on C9 axial; C13 on C12 axial; Si16 on C12 equatorial       4.49
3          C2-C3-C4-N5 -127°; C3-C4-N5-H25 -178°; N8-C9-C10-O11 -20°; C9-C12-C13-F14 -173°; C9-C12-Si16-C17 91°; C1 on C2 equatorial; C4 on C3 equatorial; C10 on C9 axial; C13 on C12 axial; Si16 on C12 equatorial  7.68
4          C2-C3-C4-N5 62°; C3-C4-N5-H25 14°; N8-C9-C10-O11 -10°; C9-C12-C13-F14 -174°; C9-C12-Si16-C17 -31°; C1 on C2 equatorial; C4 on C3 equatorial; C10 on C9 axial; C13 on C12 axial; Si16 on C12 equatorial     14.69

### C[C@@H]1[C@@H](C(N)=O)CN[C@H](C=O)[C@@]1(C(F)F)[Si](C)(C)C

conformer  shape                                                                                                                                                                                                          energy above the lowest (kJ/mol)
1          C2-C3-C4-N5 -133°; C3-C4-N5-H25 -174°; N8-C9-C10-O11 -14°; C9-C12-C13-F14 -53°; C9-C12-Si16-C17 89°; C1 on C2 equatorial; C4 on C3 equatorial; C10 on C9 equatorial; C13 on C12 axial; Si16 on C12 equatorial  0.00
2          C2-C3-C4-N5 -122°; C3-C4-N5-H25 6°; N8-C9-C10-O11 92°; C9-C12-C13-F14 78°; C9-C12-Si16-C17 -157°; C1 on C2 equatorial; C4 on C3 equatorial; C10 on C9 equatorial; C13 on C12 axial; Si16 on C12 equatorial     0.04
3          C2-C3-C4-N5 60°; C3-C4-N5-H25 15°; N8-C9-C10-O11 18°; C9-C12-C13-F14 50°; C9-C12-Si16-C17 149°; C1 on C2 equatorial; C4 on C3 equatorial; C10 on C9 equatorial; C13 on C12 axial; Si16 on C12 equatorial       4.97
4          C2-C3-C4-N5 -129°; C3-C4-N5-H25 6°; N8-C9-C10-O11 -171°; C9-C12-C13-F14 -172°; C9-C12-Si16-C17 -42°                                                                                                            9.87
5          C2-C3-C4-N5 55°; C3-C4-N5-H25 12°; N8-C9-C10-O11 149°; C9-C12-C13-F14 172°; C9-C12-Si16-C17 153°; C1 on C2 equatorial; C4 on C3 equatorial; C10 on C9 equatorial; C13 on C12 axial; Si16 on C12 equatorial     11.77

### C[C@@H]1[C@@H](C(N)=O)CN[C@H](C=O)[C@]1(C(F)F)[Si](C)(C)C

conformer  shape                                                                                                                                                                                                          energy above the lowest (kJ/mol)
1          C2-C3-C4-N5 59°; C3-C4-N5-H25 175°; N8-C9-C10-O11 14°; C9-C12-C13-F14 49°; C9-C12-Si16-C17 154°; C1 on C2 equatorial; C4 on C3 equatorial; C10 on C9 equatorial; C13 on C12 equatorial; Si16 on C12 axial      0.00
2          C2-C3-C4-N5 -131°; C3-C4-N5-H25 -179°; N8-C9-C10-O11 14°; C9-C12-C13-F14 -73°; C9-C12-Si16-C17 37°; C1 on C2 equatorial; C4 on C3 equatorial; C10 on C9 equatorial; C13 on C12 equatorial; Si16 on C12 axial   3.10
3          C2-C3-C4-N5 -129°; C3-C4-N5-H25 -177°; N8-C9-C10-O11 14°; C9-C12-C13-F14 169°; C9-C12-Si16-C17 39°; C1 on C2 equatorial; C4 on C3 equatorial; C10 on C9 equatorial; C13 on C12 equatorial; Si16 on C12 axial   7.26
4          C2-C3-C4-N5 -126°; C3-C4-N5-H25 -179°; N8-C9-C10-O11 8°; C9-C12-C13-F14 -44°; C9-C12-Si16-C17 78°; C1 on C2 equatorial; C4 on C3 equatorial; C10 on C9 equatorial; C13 on C12 equatorial; Si16 on C12 axial    13.67
5          C2-C3-C4-N5 61°; C3-C4-N5-H25 -16°; N8-C9-C10-O11 153°; C9-C12-C13-F14 -170°; C9-C12-Si16-C17 -162°; C1 on C2 equatorial; C4 on C3 equatorial; C10 on C9 equatorial; C13 on C12 equatorial; Si16 on C12 axial  18.66

### C#CCCCCC1CCC1

conformer  shape                                                                     energy above the lowest (kJ/mol)
1          C2-C3-C4-C5 -63°; C3-C4-C5-C6 179°; C4-C5-C6-C7 -180°; C5-C6-C7-C8 172°   0.00
2          C2-C3-C4-C5 179°; C3-C4-C5-C6 -179°; C4-C5-C6-C7 -180°; C5-C6-C7-C8 68°   0.46
3          C2-C3-C4-C5 -64°; C3-C4-C5-C6 -180°; C4-C5-C6-C7 -66°; C5-C6-C7-C8 -167°  1.62
4          C2-C3-C4-C5 63°; C3-C4-C5-C6 -177°; C4-C5-C6-C7 -66°; C5-C6-C7-C8 -170°   1.95
5          C2-C3-C4-C5 179°; C3-C4-C5-C6 -177°; C4-C5-C6-C7 -67°; C5-C6-C7-C8 -170°  2.20